## Calculated bonds broken and formed (gas phase, 298.15 K, bond dissociation enthalpies in kJ/mol, from a machine-learned potential, ±2 kJ/mol)

CC(=O)NCC(N)CS + Br (hydrogen bromide) → CBr (bromomethane) + NC(CS)CNC=O: ΔH 48.4 kJ/mol
  broken: C-C in CC(=O)NCC(N)CS 373.0, Br-H in Br (hydrogen bromide) 364.7
  formed: C-Br in CBr (bromomethane) 293.5, C-H in NC(CS)CNC=O 395.8

CC(=O)OCC(N)CN + O (water) → CC(=O)OCC(N)CO + N (ammonia): ΔH 8.2 kJ/mol
  broken: C-N in CC(=O)OCC(N)CN 366.0, O-H in O (water) 496.4
  formed: C-O in CC(=O)OCC(N)CO 405.6, N-H in N (ammonia) 448.6

CC(C)CC(N)CCN + Cl (hydrogen chloride) → NCCl + CC(C)CC(C)N: ΔH 5.6 kJ/mol
  broken: C-C in CC(C)CC(N)CCN 344.1, Cl-H in Cl (hydrogen chloride) 431.1
  formed: C-Cl in NCCl 342.8, C-H in CC(C)CC(C)N 426.8

CCC(N)CBr + F (hydrogen fluoride) → CCC(F)CBr + N (ammonia): ΔH 9.0 kJ/mol
  broken: C-N in CCC(N)CBr 350.6, F-H in F (hydrogen fluoride) 570.3
  formed: C-F in CCC(F)CBr 463.3, N-H in N (ammonia) 448.6

CCC(N)CC#N + C (methane) → CC(N)CC#N + CC (ethane): ΔH 10.0 kJ/mol
  broken: C-C in CCC(N)CC#N 346.3, C-H in C (methane) 438.0
  formed: C-C in CC(N)CC#N 351.5, C-H in CC (ethane) 422.8